Conformers (computed, isolated molecules, atoms numbered as in the SMILES, hydrogens last, from a machine-learned potential, ±0.4 kJ/mol)

COc1ccc(C[P@@H]c2ccc(Cl)cc2)cc1:

conformer	shape	relative energy (kJ/mol)
1	C1-O2-C3-C4 -1°; C5-C6-C7-P8 95°; C6-C7-P8-C9 -46°; C7-P8-C9-C10 83°	0.00
2	C1-O2-C3-C4 0°; C5-C6-C7-P8 -83°; C6-C7-P8-C9 -48°; C7-P8-C9-C10 82°	1.27
3	C1-O2-C3-C4 -179°; C5-C6-C7-P8 77°; C6-C7-P8-C9 68°; C7-P8-C9-C10 81°	3.13
4	C1-O2-C3-C4 -1°; C5-C6-C7-P8 78°; C6-C7-P8-C9 68°; C7-P8-C9-C10 81°	3.78
5	C1-O2-C3-C4 0°; C5-C6-C7-P8 79°; C6-C7-P8-C9 69°; C7-P8-C9-C10 -96°	3.83

COC[C@H]1C=C[C@@H](c2ccc(N)cc2)C=C1:

conformer	shape	relative energy (kJ/mol)
1	C1-O2-C3-C4 -179°; O2-C3-C4-C5 64°; C6-C7-C8-C9 -125°; C10-C11-N12-H28 -156°	0.00
2	C1-O2-C3-C4 180°; O2-C3-C4-C5 -63°; C6-C7-C8-C9 -118°; C10-C11-N12-H28 -27°	0.17
3	C1-O2-C3-C4 -97°; O2-C3-C4-C5 -61°; C6-C7-C8-C9 -133°; C10-C11-N12-H28 156°	4.97
4	C1-O2-C3-C4 76°; O2-C3-C4-C5 59°; C6-C7-C8-C9 -121°; C10-C11-N12-H28 -155°	5.04
5	C1-O2-C3-C4 -97°; O2-C3-C4-C5 -60°; C6-C7-C8-C9 49°; C10-C11-N12-H28 156°	5.27

C(#CC1CC1)c1ccc2ncccc2c1:

conformer	shape	relative energy (kJ/mol)
1	differs in other angles	0.00
2	differs in other angles	0.56